Calculated positions (Å), a relaxed molecule. Atoms in the order of the SMILES, hydrogens last

24
C7H10F3NO2S
C -0.625 -1.104 -2.237
C -0.365 -1.065 -0.931
C -1.157 -0.243 0.031
N -0.424 0.169 1.197
C 0.499 1.197 1.060
C 0.961 1.691 -0.090
O 1.880 2.747 -0.023
C 3.058 2.507 -0.622
F 3.792 3.600 -0.532
F 3.726 1.502 -0.054
F 2.919 2.197 -1.915
S -2.607 -1.200 0.663
C -1.729 -2.664 1.221
O -3.014 -0.480 1.898
H -1.409 -0.498 -2.673
H -0.057 -1.737 -2.903
H 0.430 -1.661 -0.500
H -1.628 0.603 -0.487
H -1.056 0.298 1.983
H 0.879 1.598 1.989
H 0.678 1.382 -1.083
H -2.468 -3.253 1.760
H -0.920 -2.366 1.885
H -1.360 -3.221 0.364

SMILES: C=C[C@H](N/C=C/OC(F)(F)F)[S@@](C)=O